Geometry (calculated, isolated molecules, Å, at the energy minimum)

20
C10H6N4
N -1.19 0.95 -2.64
N 1.59 -1.77 2.03
H -0.86 2.01 2.11
C -0.19 0.07 -0.64
C -1.47 2.09 -0.54
C -1.68 1.96 -1.89
C 0.61 -0.94 0.01
C 1.84 -2.82 0.02
H -1.89 2.92 0.01
N 2.10 -2.77 1.34
N 1.13 -1.96 -0.69
H 2.28 -3.66 -0.50
C -0.44 1.18 1.55
C 0.85 -0.85 1.39
C -0.46 0.04 -2.02
C -0.70 1.12 0.13
C 0.30 0.23 2.16
H 0.51 0.25 3.22
H -2.27 2.70 -2.43
H -0.07 -0.77 -2.62
SMILES: c1cc2ccc3nncnc3c2cn1

19
C10H6N2S
C -1.12 1.55 0.05
C 1.60 0.74 -2.38
H 0.25 2.38 -2.15
H 2.09 1.15 -3.26
S -1.03 -2.28 2.93
C -1.71 1.01 1.15
N 2.05 -0.46 -1.96
C -0.20 -0.95 0.98
C 1.47 -0.98 -0.89
C -1.26 -0.26 1.63
H -2.52 1.52 1.66
C -0.04 0.88 -0.64
H 0.76 -2.91 1.40
C 0.58 1.43 -1.77
H -1.45 2.51 -0.33
C 0.04 -2.15 1.63
H 1.85 -1.94 -0.57
C 0.42 -0.37 -0.19
N -1.80 -0.86 2.70
SMILES: c1cc2ccc3nscc3c2cn1

16
C8H6N2
C 1.52 0.90 0.18
N -1.43 -2.08 -0.44
C 0.58 -0.14 -0.04
H -2.18 1.80 0.39
H -2.80 -0.58 -0.12
C 1.05 2.16 0.46
H 1.94 -1.80 -0.39
H 1.75 2.97 0.63
C -1.14 1.53 0.33
H 0.11 -3.42 -0.72
C -1.74 -0.83 -0.17
H 2.58 0.70 0.13
N -0.26 2.49 0.54
C -0.11 -2.39 -0.51
C 0.91 -1.49 -0.32
C -0.78 0.19 0.04
SMILES: c1cc2ccncc2cn1

14
C6H4N4
C 0.07 0.77 1.35
C 0.81 -0.62 -0.44
H -0.66 1.39 1.86
N 0.68 -1.27 -1.64
H -2.25 0.83 -0.25
N 2.03 -0.80 0.15
C -1.41 0.25 -0.61
C 1.31 0.55 1.88
N 2.27 -0.22 1.28
C -0.21 0.16 0.12
N -0.43 -1.18 -2.29
H 1.62 0.98 2.82
C -1.46 -0.43 -1.80
H -2.34 -0.41 -2.43
SMILES: c1cc2ccnnc2nn1

13
C5H4N4
C 0.82 -1.71 -0.87
C 0.27 0.12 0.88
H -1.74 1.94 -0.99
H -0.44 -0.74 -2.32
C -0.34 0.27 -0.38
N -0.14 1.17 1.63
N 1.37 -1.78 0.37
N -0.97 1.98 0.94
N 1.10 -0.85 1.26
C -1.11 1.46 -0.26
C -0.04 -0.72 -1.31
H 1.11 -2.53 -1.52
H 0.11 1.39 2.57
SMILES: c1cc2cn[nH]c2nn1

46
C18H24N4
C 0.36 -2.82 1.41
H 0.16 -1.46 -3.96
H -1.48 1.32 2.66
H 2.40 -0.03 -0.44
H -1.12 -0.50 1.04
C 0.59 1.45 2.10
H 0.79 2.96 -2.84
N 1.79 0.61 2.17
C 1.53 -0.56 -0.04
H 0.76 -1.63 3.15
N -3.10 2.72 0.13
N 0.42 0.95 -2.92
H -1.58 -1.20 2.58
H 0.16 -3.69 -0.56
H 2.58 1.12 1.80
C 1.67 -0.67 1.48
C 0.03 -1.44 -2.88
H -0.76 -2.14 -2.62
C -0.39 -0.07 -2.48
C -2.32 3.78 -0.22
C -0.79 -0.64 2.07
H -0.36 0.57 3.80
C -1.25 3.69 -1.07
H -0.66 4.56 -1.31
H -0.50 -3.35 1.82
H 1.60 -2.86 -2.63
H 0.66 0.05 -0.27
H 1.24 -3.42 1.63
C -0.58 0.71 2.74
N -1.45 0.07 -1.72
H -3.43 0.70 -0.11
C 0.51 -1.46 2.10
H -0.71 -2.18 -0.35
C 0.22 -2.69 -0.11
H 2.31 -2.49 -0.45
C 1.40 -1.93 -0.71
H 2.59 -1.22 1.69
C -1.72 1.33 -1.27
C -2.81 1.54 -0.39
H 0.79 2.37 2.63
C -0.93 2.43 -1.61
C 1.36 -1.87 -2.24
H 2.15 -1.19 -2.59
H -2.60 4.72 0.23
C 0.15 2.16 -2.49
H 0.31 1.72 1.07
SMILES: c1cc2cnc(CC[C@@H]3CC[C@@H]4CCCN[C@@H]4C3)nc2cn1